# Proton affinities, calculated (isolated molecules, 298.15 K, ±2 kJ/mol)

## CC=COCOC

ion formed: atom; proton affinity (kJ/mol)
CC=COC[OH+]C: O; 798
CC=C[OH+]COC: O; 794

## CCC=COCSC

CCC=COC[SH+]C: S; 839
CCC=C[OH+]CSC: O; 806

## CCCOC=COC(C)=O

CCCOC=COC(C)=[OH+]: O; 864
CCCOC=C[OH+]C(C)=O: O; 775

## CCCOC=CP(C)C

CCCOC=C[PH+](C)C: P; 983
CCC[OH+]C=CP(C)C: O; 794